## Electron affinities of radicals, calculated (gas phase, 298.15 K, from a machine-learned potential, ±0.5 kcal/mol)

{"radical": "[C]#Cc1cccc(SC)n1", "anion": "[C-]#Cc1cccc(SC)n1", "electron_affinity_kcal_per_mol": 79.1}
{"radical": "[C]#Cc1cccc([N+](=O)[O-])n1", "anion": "[C-]#Cc1cccc([N+](=O)[O-])n1", "electron_affinity_kcal_per_mol": 89.4}
{"radical": "C=Cc1cccc([NH])n1", "anion": "C=Cc1cccc([NH-])n1", "electron_affinity_kcal_per_mol": 48.5}
{"radical": "[CH2]C(=O)Oc1cccc(C=C)n1", "anion": "C=Cc1cccc(OC([CH2-])=O)n1", "electron_affinity_kcal_per_mol": 53.8}
{"radical": "[CH2]S(=O)(=O)c1cccc(C=C)n1", "anion": "C=Cc1cccc(S([CH2-])(=O)=O)n1", "electron_affinity_kcal_per_mol": 55.6}